**Computed vibrations (gas phase, harmonic)**

C/N=C(/CC(=O)OC)c1ccc(N)cc1, C11H14N2O2

Harmonic vibrations (cm^-1): 21, 33, 54, 68, 104, 137, 150, 168, 184, 212, 260, 278, 288, 308, 366, 380, 396, 412, 444, 518, 590, 600, 607, 645, 655, 700, 729, 781, 831, 838, 852, 910, 928, 956, 975, 1031, 1037, 1058, 1083, 1096, 1123, 1145, 1177, 1186, 1199, 1203, 1217, 1237, 1307, 1309, 1328, 1356, 1378, 1438, 1452, 1461, 1479, 1494, 1496, 1509, 1509, 1556, 1625, 1656, 1673, 1708, 1795, 3024, 3063, 3065, 3098, 3114, 3118, 3146, 3168, 3174, 3179, 3184, 3198, 3570, 3673
Zero-point energy: 149.4 kcal/mol
Entropy at 298.15 K (vibrations below 60 cm^-1 counted as 60): 519.0 J/(mol K)
Rotational constants (GHz): 0.802, 0.393, 0.309

CC(=O)[C@@H]1CCC[C@@H](S)[C@@H]1NC(=O)C1CCC1, C13H21NO2S

Harmonic vibrations (cm^-1): 14, 36, 47, 59, 69, 93, 121, 130, 139, 164, 187, 202, 226, 250, 260, 271, 310, 321, 358, 383, 470, 475, 513, 534, 591, 594, 632, 662, 714, 729, 748, 804, 809, 837, 851, 885, 897, 912, 924, 935, 942, 958, 977, 981, 1018, 1032, 1041, 1050, 1061, 1080, 1097, 1124, 1144, 1159, 1178, 1199, 1212, 1228, 1231, 1250, 1257, 1264, 1268, 1284, 1285, 1290, 1308, 1333, 1346, 1367, 1369, 1392, 1394, 1397, 1414, 1418, 1470, 1481, 1483, 1486, 1492, 1497, 1506, 1516, 1542, 1730, 1758, 2704, 3030, 3034, 3038, 3041, 3046, 3063, 3065, 3068, 3070, 3076, 3084, 3092, 3096, 3110, 3114, 3121, 3134, 3144, 3164, 3596
Zero-point energy: 204.9 kcal/mol
Entropy at 298.15 K (vibrations below 60 cm^-1 counted as 60): 575.2 J/(mol K)
Rotational constants (GHz): 0.566, 0.275, 0.231

c1nncc2oncc12, C5H3N3O

Harmonic vibrations (cm^-1): 201, 233, 390, 423, 555, 599, 627, 641, 787, 807, 872, 887, 913, 926, 952, 961, 994, 1193, 1222, 1264, 1296, 1316, 1386, 1474, 1523, 1626, 1640, 3200, 3213, 3259
Zero-point energy: 50.6 kcal/mol
Entropy at 298.15 K (vibrations below 60 cm^-1 counted as 60): 324.2 J/(mol K)
Rotational constants (GHz): 4.299, 1.662, 1.199

O=C(O)C/C(O)=C/C(=O)CC(F)(F)F, C7H7F3O4

Harmonic vibrations (cm^-1): 20, 28, 35, 64, 75, 100, 167, 209, 228, 276, 335, 346, 396, 424, 514, 524, 542, 554, 565, 603, 660, 668, 744, 792, 796, 868, 898, 925, 932, 954, 982, 983, 1090, 1161, 1186, 1197, 1212, 1253, 1292, 1308, 1329, 1377, 1402, 1421, 1458, 1470, 1484, 1657, 1702, 1830, 3079, 3085, 3132, 3158, 3234, 3240, 3769
Zero-point energy: 91.1 kcal/mol
Entropy at 298.15 K (vibrations below 60 cm^-1 counted as 60): 492.6 J/(mol K)
Rotational constants (GHz): 1.556, 0.278, 0.261

O=C(O)C/C(O)=C\C(=O)CC(F)(F)F, C7H7F3O4

Harmonic vibrations (cm^-1): 14, 25, 55, 74, 76, 124, 167, 175, 221, 277, 339, 348, 389, 403, 450, 528, 532, 537, 574, 602, 646, 671, 706, 773, 777, 848, 849, 874, 938, 953, 957, 974, 1090, 1140, 1179, 1186, 1232, 1282, 1296, 1318, 1329, 1348, 1408, 1416, 1451, 1464, 1501, 1665, 1742, 1789, 3071, 3079, 3106, 3121, 3195, 3506, 3762
Zero-point energy: 90.9 kcal/mol
Entropy at 298.15 K (vibrations below 60 cm^-1 counted as 60): 493.3 J/(mol K)
Rotational constants (GHz): 1.764, 0.254, 0.232